Geometry, computed (gas phase, Å, at the energy minimum):

19
C8H9NO
N -1.569 -0.250 3.332
C -1.016 -0.485 1.973
C -0.241 0.017 -2.446
H -0.296 -1.297 2.104
H 0.400 1.120 1.903
H 2.907 -0.880 -1.582
H -1.718 0.779 -1.090
H 1.425 -0.753 -3.561
H -1.154 1.507 1.197
C 1.421 -0.131 -0.229
O -1.456 0.888 3.719
H 2.075 -0.183 0.633
H -1.848 -0.908 1.405
C 1.892 -0.524 -1.477
H -0.891 0.082 -3.307
C 1.061 -0.451 -2.590
C -0.404 0.721 1.285
C 0.118 0.339 -0.073
C -0.707 0.408 -1.196

Structure: O=NCCc1ccccc1

18
C7H8N2O
N -0.910 -2.885 -0.383
C 0.112 -2.578 0.420
N 1.508 3.138 -0.280
C -1.620 -1.861 -0.864
H 1.987 1.150 -0.493
H 1.299 -1.102 1.426
H 0.524 1.284 1.558
C 1.063 1.732 -0.467
C 0.081 1.210 0.565
H -1.972 0.251 -0.995
O 1.022 3.683 0.680
C 0.461 -1.278 0.764
C -0.282 -0.215 0.260
H -0.811 1.836 0.567
H -2.448 -2.121 -1.511
H 0.657 1.701 -1.480
C -1.349 -0.529 -0.576
H 0.677 -3.414 0.810

Structure: O=NCCc1ccncc1

18
C5H9N3O
C 0.135 -1.063 -0.135
H 2.822 -0.018 -0.155
H 0.250 -2.151 -0.160
C 2.546 -0.693 0.657
H 2.779 -1.704 0.327
H -2.625 1.027 0.107
C -1.319 -0.684 0.091
N -1.218 1.183 -1.460
H 0.484 -0.705 -1.106
H -1.948 -1.229 -0.612
N -1.286 2.393 -1.677
N -1.316 3.486 -1.983
H 3.119 -0.445 1.545
C -1.572 0.801 -0.073
H -0.969 1.371 0.635
O 0.663 -0.052 1.963
H -1.618 -0.967 1.100
C 1.073 -0.550 0.936

Structure: CC(=O)CCCN=[N+]=[N-]

19
C5H11N3
H 0.779 0.156 -1.070
H -0.804 0.357 1.521
H -1.094 1.298 0.072
C 1.308 -1.158 0.527
C 1.543 1.336 0.539
H 2.366 -1.231 0.276
N -1.882 0.093 -2.169
C 0.728 0.157 0.023
C -1.671 -0.761 -0.068
H 1.517 1.369 1.630
H -2.696 -0.550 0.246
C -0.734 0.328 0.429
H 0.807 -2.020 0.089
H 1.150 2.282 0.166
H 2.585 1.258 0.232
N -1.637 -0.935 -1.537
H 1.218 -1.225 1.614
N -2.086 0.978 -2.852
H -1.397 -1.732 0.331

Structure: CC(C)CCN=[N+]=[N-]